Distorted molecules, computed positions (Å) and forces (eV/Å, ±0.009). Atoms in the order of the SMILES, hydrogens last

C#CCC(=O)N=[N+]=[N-]

Energy above the relaxed shape: 4.542 eV

atom x y z Fx Fy Fz
C1 1.110 -1.728 2.093 -1.412 2.068 -1.520
C2 0.537 -0.867 1.469 -2.018 2.317 -0.514
C3 -0.320 0.373 0.834 13.460 -4.922 -4.186
C4 -0.213 0.160 -0.660 -4.488 3.575 5.706
O5 0.248 -0.688 -1.228 3.854 -5.603 -3.669
N6 -1.016 1.167 -1.307 -0.951 1.260 8.178
N7 -0.797 1.053 -2.404 -0.849 0.476 -21.374
N8 -0.877 1.035 -3.764 1.060 0.066 10.542
H9 1.661 -2.353 2.655 1.374 -1.811 1.319
H10 0.386 1.161 0.881 0.006 1.492 1.159
H11 -1.138 0.411 1.205 -10.038 1.083 4.360

FC[C@@H]1CC[C@@H]1CCl

Energy above the relaxed shape: 3.431 eV

atom x y z Fx Fy Fz
F1 0.731 1.132 -1.785 -2.206 -1.075 1.475
C2 -0.651 1.006 -1.159 1.285 4.462 -2.157
C3 -0.757 0.558 0.213 -1.456 3.292 2.344
C4 0.420 1.342 1.063 -4.541 -3.508 4.228
C5 0.997 -0.019 1.008 6.892 -3.615 0.764
C6 -0.260 -0.783 0.628 5.447 1.034 -7.343
C7 0.069 -1.837 -0.697 0.948 -0.165 4.279
Cl8 -1.473 -2.416 -1.180 -1.475 -1.248 -0.416
H9 -0.983 2.115 -1.379 0.358 -2.171 1.114
H10 -1.257 0.418 -1.734 -0.865 -1.708 -2.244
H11 -1.815 0.731 0.611 1.203 0.290 -0.995
H12 0.045 1.342 2.187 0.323 0.800 -2.090
H13 0.839 2.257 0.850 1.072 1.516 -1.078
H14 1.908 -0.033 0.203 -2.383 -0.401 1.448
H15 1.532 -0.599 1.956 -1.034 2.084 -1.807
H16 -0.676 -1.248 1.380 -2.468 -2.410 3.507
H17 0.435 -1.398 -1.579 0.886 1.249 -0.499
H18 0.848 -2.674 -0.371 -1.986 1.571 -0.531

O=C(Cc1ccncc1)C(=O)C[C@@H]1CO1

Energy above the relaxed shape: 11.338 eV

atom x y z Fx Fy Fz
O1 0.680 -0.953 0.795 -1.868 -4.966 6.755
C2 0.698 0.006 0.196 6.982 -5.160 -7.816
C3 0.234 1.186 -0.055 -14.899 -5.956 8.736
C4 -0.624 1.522 1.369 -5.191 -6.663 -5.986
C5 -0.058 2.141 2.338 1.384 -0.866 -2.880
C6 -0.729 2.459 3.333 -8.276 -0.592 10.205
N7 -1.958 1.799 3.706 0.293 2.094 -0.068
C8 -2.661 1.073 2.815 8.677 2.253 -2.873
C9 -2.023 0.744 1.602 4.625 2.064 -1.923
C10 1.661 -0.501 -1.344 -5.583 -1.159 8.275
O11 1.977 0.396 -1.898 4.446 9.557 -7.655
C12 1.835 -1.826 -1.553 3.007 -6.343 -4.288
C13 0.665 -2.539 -2.149 0.443 2.702 -3.740
C14 0.086 -1.763 -3.421 1.626 0.895 5.077
O15 -0.397 -1.657 -1.971 -2.222 -1.568 -1.268
H16 0.596 1.889 -0.356 8.568 13.523 -5.851
H17 -0.640 1.022 -0.700 0.286 -0.318 -0.339
H18 0.629 2.752 2.095 5.913 3.667 -1.406
H19 -0.439 3.128 4.150 0.152 -0.230 -0.505
H20 -3.456 0.551 2.841 -6.210 -2.877 2.254
H21 -2.292 -0.033 0.796 -0.041 1.552 1.452
H22 2.102 -2.237 -0.679 0.522 -1.743 3.605
H23 2.745 -2.123 -2.187 -0.948 0.976 0.483
H24 0.675 -3.597 -2.488 -0.621 0.340 1.629
H25 0.368 -0.789 -3.709 1.075 0.722 -0.216
H26 -0.613 -2.164 -4.024 -2.138 -1.900 -1.657

COc1cccc(/C=C/CCO)c1

Energy above the relaxed shape: 0.602 eV

atom x y z Fx Fy Fz
C1 -0.569 2.754 2.596 -0.039 0.203 -0.167
O2 -1.681 1.847 2.729 1.244 0.508 -0.444
C3 -1.582 0.708 1.972 -0.216 0.512 0.003
C4 -2.693 -0.123 2.126 0.151 -2.015 -1.001
C5 -2.726 -1.343 1.416 0.374 1.589 0.369
C6 -1.655 -1.620 0.521 -3.471 -3.071 1.101
C7 -0.594 -0.845 0.384 1.314 3.671 0.700
C8 0.433 -1.189 -0.536 1.995 -0.340 -1.173
C9 1.497 -0.446 -0.940 -1.147 0.573 0.759
C10 2.502 -0.916 -1.911 1.035 1.422 -1.230
C11 2.348 -0.208 -3.283 -2.882 1.857 1.513
O12 1.062 -0.541 -3.875 -0.301 0.339 1.333
C13 -0.550 0.403 1.100 -0.860 -0.982 0.243
H14 -0.448 3.115 1.533 -0.204 -0.374 1.074
H15 0.377 2.287 2.938 -0.504 0.097 -0.267
H16 -0.782 3.603 3.264 -0.027 -0.385 -0.416
H17 -3.476 0.155 2.796 -0.279 0.160 0.303
H18 -3.577 -2.015 1.558 0.475 0.185 -0.248
H19 -1.721 -2.591 0.027 0.237 0.324 -0.153
H20 0.377 -2.204 -0.923 0.000 0.023 -0.060
H21 1.577 0.614 -0.593 0.048 -0.972 -0.312
H22 3.510 -0.637 -1.598 0.063 -0.150 0.337
H23 2.486 -1.963 -2.087 -0.207 -0.968 0.050
H24 2.395 0.931 -3.148 -0.040 -1.391 0.051
H25 3.066 -0.425 -4.001 1.302 -0.867 -1.046
H26 0.366 -0.413 -3.165 1.347 -0.196 -1.187
H27 0.258 1.082 0.990 0.596 0.247 -0.134

C[Si](C)(C)[C@@H]1CC[C@H](CC#N)C1

Energy above the relaxed shape: 0.212 eV

atom x y z Fx Fy Fz
C1 2.673 -0.929 1.205 -0.003 -0.059 0.057
Si2 1.272 -1.342 0.038 0.134 0.482 -0.312
C3 1.696 -0.636 -1.679 -0.878 -5.146 -0.256
C4 1.005 -3.192 -0.006 0.030 0.020 -0.178
C5 -0.301 -0.513 0.643 -0.024 -0.047 0.045
C6 -1.536 -0.744 -0.282 0.010 0.010 0.005
C7 -2.121 0.651 -0.558 0.027 0.006 -0.009
C8 -1.625 1.510 0.601 0.002 0.004 0.009
C9 -1.763 3.018 0.381 0.023 -0.014 -0.007
C10 -1.020 3.474 -0.796 -0.019 -0.013 0.028
N11 -0.422 3.803 -1.729 0.016 0.009 -0.025
C12 -0.191 1.017 0.786 -0.023 -0.008 0.007
H13 2.857 0.145 1.232 -0.009 0.020 -0.003
H14 2.450 -1.256 2.222 0.014 0.002 0.008
H15 3.600 -1.415 0.896 -0.002 -0.001 -0.002
H16 1.868 0.353 -1.688 0.632 3.477 -0.148
H17 0.871 -0.924 -2.382 0.563 0.524 0.486
H18 2.576 -1.217 -2.057 -0.468 0.686 0.276
H19 0.756 -3.576 0.984 0.009 0.047 0.005
H20 0.189 -3.458 -0.681 0.013 -0.005 0.017
H21 1.901 -3.711 -0.350 -0.013 -0.004 0.006
H22 -0.531 -0.927 1.630 -0.012 0.012 0.001
H23 -1.278 -1.245 -1.216 0.000 0.005 -0.004
H24 -2.266 -1.378 0.219 -0.005 -0.006 0.009
H25 -1.713 1.051 -1.490 -0.002 -0.009 0.003
H26 -3.207 0.644 -0.649 -0.019 0.001 -0.002
H27 -2.199 1.264 1.500 0.007 0.001 -0.003
H28 -2.809 3.293 0.247 -0.014 0.005 -0.004
H29 -1.389 3.566 1.247 -0.002 0.004 0.007
H30 0.426 1.444 -0.011 0.017 0.006 -0.011
H31 0.246 1.319 1.738 -0.005 -0.007 -0.003

CC#CNC(=S)NCOC

Energy above the relaxed shape: 0.930 eV

atom x y z Fx Fy Fz
C1 3.249 -1.442 -1.691 0.457 -0.792 2.626
C2 2.157 -0.481 -1.541 0.139 0.019 -0.348
C3 1.305 0.377 -1.495 1.506 -1.473 -0.477
N4 0.325 1.249 -1.486 -1.227 -0.467 3.403
C5 -0.467 1.454 -0.330 -0.085 -0.601 0.356
S6 -1.651 2.606 -0.388 0.015 -0.028 0.138
N7 -0.199 0.613 0.741 5.222 -0.814 -5.265
C8 -0.859 0.469 1.917 -1.990 3.101 2.573
O9 -1.569 -0.670 1.992 -2.135 -1.849 -0.070
C10 -2.752 -0.648 1.175 -0.233 -1.466 -0.465
H11 3.337 -2.062 -0.732 -0.419 0.741 -1.075
H12 4.229 -0.954 -1.685 -0.246 -0.024 -0.679
H13 3.108 -2.191 -2.456 0.042 0.257 -0.498
H14 0.180 1.860 -2.220 -0.420 1.361 -1.435
H15 0.696 -0.044 0.550 -2.792 1.899 0.587
H16 -1.571 1.379 1.976 1.090 -1.055 0.193
H17 -0.189 0.462 2.786 0.016 0.137 -0.347
H18 -3.454 0.176 1.379 0.528 -0.089 0.307
H19 -2.492 -0.605 0.096 -0.045 0.043 0.604
H20 -3.275 -1.630 1.356 0.576 1.102 -0.127